## Torsional profiles (computed, isolated molecules, the rest relaxed at each angle, atoms numbered as in the SMILES, hydrogens last, ±0.004 eV)

### C=C[C@@H]1O[C@@H]1c1ccc(Cl)cc1

O4-C5-C6-C7 angle (degrees)	torsional energy (eV)
0	0.000
15	0.011
30	0.033
45	0.058
60	0.084
75	0.118
90	0.163
105	0.200
120	0.202
135	0.138
150	0.059
165	0.013
180	0.000
195	0.011
210	0.034
225	0.060
240	0.089
255	0.126
270	0.169
285	0.201
300	0.202
315	0.153
330	0.068
345	0.015

### FC(F)(F)Oc1c[nH]c2ccccc12

C2-O5-C6-C7 angle (degrees)	torsional energy (eV)
0	0.040
15	0.040
30	0.036
45	0.029
60	0.017
75	0.006
90	0.000
105	0.007
120	0.043
135	0.086
150	0.111
165	0.127
180	0.132
195	0.127
210	0.111
225	0.086
240	0.043
255	0.007
270	0.000
285	0.006
300	0.017
315	0.029
330	0.036
345	0.040